Vibrations, computed (gas phase, harmonic):

CC(=O)C[C@@H](O)CCCO, C7H14O3:

Frequencies (harmonic, cm-1): 42, 66, 104, 107, 131, 184, 230, 251, 302, 338, 365, 445, 466, 490, 577, 613, 623, 698, 788, 836, 851, 868, 895, 953, 984, 994, 1034, 1064, 1119, 1137, 1146, 1200, 1218, 1224, 1258, 1296, 1317, 1354, 1389, 1399, 1405, 1413, 1418, 1444, 1455, 1473, 1476, 1480, 1486, 1491, 1511, 1757, 3004, 3016, 3027, 3032, 3037, 3047, 3069, 3078, 3082, 3091, 3118, 3167, 3680, 3747
Zero-point energy: 552.5 kJ/mol
Entropy at 298.15 K (vibrations below 60 cm^-1 counted as 60): 437.9 J/(mol K)
Rotational constants (GHz): 2.200, 0.726, 0.713

CC(=O)C[C@@H](O)CCO, C6H12O3:

Frequencies (harmonic, cm-1): 38, 64, 99, 107, 136, 200, 286, 288, 350, 417, 446, 484, 536, 546, 601, 623, 822, 840, 861, 919, 952, 977, 1012, 1067, 1113, 1120, 1141, 1196, 1208, 1248, 1253, 1321, 1340, 1378, 1395, 1402, 1408, 1436, 1456, 1467, 1473, 1474, 1486, 1520, 1760, 2986, 3002, 3029, 3034, 3046, 3074, 3086, 3092, 3116, 3166, 3760, 3780
Zero-point energy: 475.1 kJ/mol
Entropy at 298.15 K (vibrations below 60 cm^-1 counted as 60): 421.2 J/(mol K)
Rotational constants (GHz): 4.376, 0.731, 0.663

CC(=O)C[C@@H](O)Cc1ccc(C(F)(F)F)cc1, C12H13F3O2:

Frequencies (harmonic, cm-1): 9, 27, 34, 40, 66, 88, 104, 123, 172, 190, 231, 270, 331, 342, 353, 408, 413, 419, 440, 451, 498, 523, 563, 584, 603, 621, 646, 650, 750, 775, 825, 831, 846, 858, 862, 908, 963, 977, 990, 993, 1038, 1052, 1086, 1092, 1123, 1132, 1177, 1183, 1201, 1205, 1207, 1235, 1250, 1288, 1333, 1341, 1354, 1358, 1361, 1399, 1406, 1434, 1447, 1454, 1473, 1486, 1497, 1560, 1629, 1669, 1761, 3002, 3026, 3046, 3051, 3074, 3103, 3116, 3166, 3179, 3180, 3205, 3214, 3780
Zero-point energy: 611.0 kJ/mol
Entropy at 298.15 K (vibrations below 60 cm^-1 counted as 60): 548.5 J/(mol K)
Rotational constants (GHz): 0.926, 0.188, 0.174